Computed bond strengths (isolated molecules, 298.15 K, some bonds left out, ±2 kJ/mol)

**Nc1ccc(CC(=O)NO)cc1**

bond	radicals formed	bond dissociation enthalpy (kJ/mol)
C-N	[NH2] + O=C(Cc1cc[c]cc1)NO	439
C-C	Nc1cc[c]cc1 + [CH2]C(=O)NO	422
C-N	Nc1ccc(C[C]=O)cc1 + [NH]O	333
N-O	[NH]C(=O)Cc1ccc(N)cc1 + [OH]	299
N-H	[NH]c1ccc(CC(=O)NO)cc1 + [H]	384
C-H	Nc1[c]cc(CC(=O)NO)cc1 + [H]	475
C-H	Nc1c[c]c(CC(=O)NO)cc1 + [H]	472
C-H	Nc1ccc([CH]C(=O)NO)cc1 + [H]	360
N-H	Nc1ccc(CC(=O)[N]O)cc1 + [H]	362
O-H	Nc1ccc(CC(=O)N[O])cc1 + [H]	332

**CSc1ccc2ccc(F)cc2n1**

bond	radicals formed	bond dissociation enthalpy (kJ/mol)
C-S	[CH3] + Fc1ccc2ccc([S])nc2c1	317
C-S	C[S] + Fc1ccc2cc[c]nc2c1	355
C-F	CSc1ccc2cc[c]cc2n1 + [F]	529
C-H	[CH2]Sc1ccc2ccc(F)cc2n1 + [H]	396
C-H	CSc1[c]cc2ccc(F)cc2n1 + [H]	476
C-H	CSc1c[c]c2ccc(F)cc2n1 + [H]	471
C-H	CSc1ccc2[c]cc(F)cc2n1 + [H]	474
C-H	CSc1ccc2c[c]c(F)cc2n1 + [H]	484
C-H	CSc1ccc2ccc(F)[c]c2n1 + [H]	492

**C=CC(OCC=Cc1ccncc1)C(C)=O**

bond	radicals formed	bond dissociation enthalpy (kJ/mol)
C-C	[CH]=C + CC(=O)[CH]OCC=Cc1ccncc1	362
C-O	C=C[CH]C(C)=O + [O]CC=Cc1ccncc1	280
C-O	C=CC([O])C(C)=O + [CH2]C=Cc1ccncc1	274
C-C	[CH2]OC(C=C)C(C)=O + [CH]=Cc1ccncc1	412
C-C	[CH]=CCOC(C=C)C(C)=O + [c]1ccncc1	490
C-C	C=C[CH]OCC=Cc1ccncc1 + C[C]=O	270
C-C	C=CC([C]=O)OCC=Cc1ccncc1 + [CH3]	356
C-H	[CH]=CC(OCC=Cc1ccncc1)C(C)=O + [H]	470
C-H	C=[C]C(OCC=Cc1ccncc1)C(C)=O + [H]	463
C-H	C=C[C](OCC=Cc1ccncc1)C(C)=O + [H]	329
C-H	C=CC(O[CH]C=Cc1ccncc1)C(C)=O + [H]	319
C-H	C=CC(OC[C]=Cc1ccncc1)C(C)=O + [H]	461
C-H	C=CC(OCC=[C]c1ccncc1)C(C)=O + [H]	437
C-H	C=CC(OCC=Cc1[c]cncc1)C(C)=O + [H]	470
C-H	C=CC(OCC=Cc1c[c]ncc1)C(C)=O + [H]	450
C-H	[CH2]C(=O)C(C=C)OCC=Cc1ccncc1 + [H]	401

**CC(=O)c1cc2cccc(N)c2[nH]1**

bond	radicals formed	bond dissociation enthalpy (kJ/mol)
C-C	[CH3] + Nc1cccc2cc([C]=O)[nH]c12	367
C-C	C[C]=O + Nc1cccc2c[c][nH]c12	456
C-N	CC(=O)c1cc2ccc[c]c2[nH]1 + [NH2]	436
C-H	[CH2]C(=O)c1cc2cccc(N)c2[nH]1 + [H]	402
C-H	CC(=O)c1[c]c2cccc(N)c2[nH]1 + [H]	500
C-H	CC(=O)c1cc2[c]ccc(N)c2[nH]1 + [H]	477
C-H	CC(=O)c1cc2c[c]cc(N)c2[nH]1 + [H]	472
C-H	CC(=O)c1cc2cc[c]c(N)c2[nH]1 + [H]	475
N-H	CC(=O)c1cc2cccc([NH])c2[nH]1 + [H]	357
N-H	CC(=O)C1=Cc2cccc(N)c2[N]1 + [H]	369

**NC(=S)Nc1ccc(Cl)cc1**

bond	radicals formed	bond dissociation enthalpy (kJ/mol)
C-N	[NH2] + S=[C]Nc1ccc(Cl)cc1	385
C-N	N[C]=S + [NH]c1ccc(Cl)cc1	324
C-N	[NH]C(N)=S + Clc1cc[c]cc1	395
C-Cl	NC(=S)Nc1cc[c]cc1 + [Cl]	405
N-H	[NH]C(=S)Nc1ccc(Cl)cc1 + [H]	404
N-H	NC(=S)[N]c1ccc(Cl)cc1 + [H]	376
C-H	NC(=S)Nc1[c]cc(Cl)cc1 + [H]	468
C-H	NC(=S)Nc1c[c]c(Cl)cc1 + [H]	479

**C#CC1CCC(C=O)CC1**

bond	radicals formed	bond dissociation enthalpy (kJ/mol)
C-C	[C]#C + O=CC1CC[CH]CC1	521
C-C	C#CC1CC[CH]CC1 + [CH]=O	346
C-H	[C]#CC1CCC(C=O)CC1 + [H]	557
C-H	C#C[C]1CCC(C=O)CC1 + [H]	366
C-H	C#CC1[CH]CC(C=O)CC1 + [H]	421
C-H	C#CC1C[CH]C(C=O)CC1 + [H]	416
C-H	C#CC1CC[C](C=O)CC1 + [H]	363
C-H	C#CC1CCC([C]=O)CC1 + [H]	373

**COc1ccc(C=CC(=O)OCCF)cc1**

bond	radicals formed	bond dissociation enthalpy (kJ/mol)
C-O	[CH3] + [O]c1ccc(C=CC(=O)OCCF)cc1	263
C-O	C[O] + O=C(C=Cc1cc[c]cc1)OCCF	430
C-C	COc1cc[c]cc1 + [CH]=CC(=O)OCCF	507
C-C	[CH]=Cc1ccc(OC)cc1 + O=[C]OCCF	452
C-O	COc1ccc(C=C[C]=O)cc1 + [O]CCF	418
C-O	COc1ccc(C=CC([O])=O)cc1 + [CH2]CF	372
C-C	[CH2]OC(=O)C=Cc1ccc(OC)cc1 + [CH2]F	378
C-F	[CH2]COC(=O)C=Cc1ccc(OC)cc1 + [F]	472
C-H	[CH2]Oc1ccc(C=CC(=O)OCCF)cc1 + [H]	410
C-H	COc1[c]cc(C=CC(=O)OCCF)cc1 + [H]	472
C-H	COc1c[c]c(C=CC(=O)OCCF)cc1 + [H]	470
C-H	COc1ccc([C]=CC(=O)OCCF)cc1 + [H]	446
C-H	COc1ccc(C=[C]C(=O)OCCF)cc1 + [H]	472
C-H	COc1ccc(C=CC(=O)O[CH]CF)cc1 + [H]	407
C-H	COc1ccc(C=CC(=O)OC[CH]F)cc1 + [H]	416